Binding of pairs of molecules (calculated, isolated molecules, best geometry found, against the relaxed molecules far apart, from a machine-learned potential, ±0.4 kJ/mol)

pair                                          energy gained on contact (kJ/mol)  closest contact
C=CC/N=N/C with dimethyl sulfide (CSC)        18.2                               H···H 2.67 Å
C=C[C@@H](Br)C=O with methanol (CO)           28.1                               O···H 2.01 Å
CCCCCO with pyridine (c1ccncc1)               31.4                               H···N 1.94 Å
O=C(O)N(O)[SiH3] with ethylene oxide (C1CO1)  51.2                               H···O 1.68 Å